# Bond dissociation enthalpies, calculated (isolated molecules, 298.15 K, machine-learned potential, ±2 kJ/mol)

## N#Cc1ccc(N)nc1

bond: radicals formed | bond dissociation enthalpy (kJ/mol)
N-H: N#Cc1ccc([NH])nc1 + [H] (hydrogen atom) | 406.3
C-N: N#Cc1cc[c]nc1 + [NH2] (amino radical) | 450.9
C-H: N#Cc1[c]nc(N)cc1 + [H] (hydrogen atom) | 454.9
C-H: N#Cc1c[c]c(N)nc1 + [H] (hydrogen atom) | 474.8
C-H: N#Cc1[c]cc(N)nc1 + [H] (hydrogen atom) | 476.7
C-C: [C]#N + Nc1cc[c]cn1 | 569.3

## N#Cc1ccc(O)nc1

O-H: N#Cc1ccc([O])nc1 + [H] (hydrogen atom) | 413.1
C-H: N#Cc1[c]nc(O)cc1 + [H] (hydrogen atom) | 459.9
C-H: N#Cc1[c]cc(O)nc1 + [H] (hydrogen atom) | 478.9
C-H: N#Cc1c[c]c(O)nc1 + [H] (hydrogen atom) | 483.3
C-O: N#Cc1cc[c]nc1 + [OH] (hydroxyl radical) | 487.3
C-C: [C]#N + Oc1cc[c]cn1 | 564.7

## N#Cc1ccc(S)cn1

S-H: N#Cc1ccc([S])cn1 + [H] (hydrogen atom) | 343.8
C-S: N#Cc1cc[c]cn1 + [SH] (sulfanyl radical) | 370.8
C-H: N#Cc1ccc(S)[c]n1 + [H] (hydrogen atom) | 451.4
C-H: N#Cc1c[c]c(S)cn1 + [H] (hydrogen atom) | 474.4
C-H: N#Cc1[c]cc(S)cn1 + [H] (hydrogen atom) | 479.3
C-C: [C]#N + Sc1cc[c]nc1 | 531.1

## N#Cc1ccc(S)nc1

C-S: N#Cc1cc[c]nc1 + [SH] (sulfanyl radical) | 359.5
S-H: N#Cc1ccc([S])nc1 + [H] (hydrogen atom) | 366.6
C-H: N#Cc1[c]nc(S)cc1 + [H] (hydrogen atom) | 457.0
C-H: N#Cc1[c]cc(S)nc1 + [H] (hydrogen atom) | 477.6
C-H: N#Cc1c[c]c(S)nc1 + [H] (hydrogen atom) | 477.6
C-C: [C]#N + Sc1cc[c]cn1 | 560.1